Computed bond lengths and angles (gas phase, atoms numbered as in the SMILES, hydrogens last):

**CNc1nnn([C@H](N)Cc2ccncc2)n1**

bond	length (Å)
C1-N2	1.451
N2-C3	1.366
C3:N4	1.354
N4:N5	1.314
N5:N6	1.310
N6-C7	1.469
C7-N8	1.435
C7-C9	1.526
C9-C10	1.502
C10:C11	1.392
C11:C12	1.389
C12:N13	1.336
N13:C14	1.335
C14:C15	1.390
N6:N16	1.336
N16:C3	1.330
C15:C10	1.391

angle	value (degrees)
C1-N2-C3	117.9
N2-C3-N4	122.8
N2-C3-N16	124.2
N4-C3-N16	112.9
C3-N4-N5	105.5
N4-N5-N6	106.7
N5-N6-C7	122.9
N5-N6-N16	114.3
C7-N6-N16	122.7
N6-C7-N8	113.4
N6-C7-C9	109.3
N8-C7-C9	110.2
C7-C9-C10	112.5
C9-C10-C11	121.1

**CNc1nnn(CCC[C@H]2CC[C@H]3NCCC[C@H]3C2)n1**

bond	length (Å)
C1-N2	1.451
N2-C3	1.366
C3:N4	1.353
N4:N5	1.315
N5:N6	1.311
N6-C7	1.450
C7-C8	1.522
C8-C9	1.526
C9-C10	1.527
C10-C11	1.527
C11-C12	1.525
C12-C13	1.523
C13-N14	1.463
N14-C15	1.460
C15-C16	1.525
C16-C17	1.526
C17-C18	1.530
C18-C19	1.529
N6:N20	1.335
N20:C3	1.330
C19-C10	1.527
C18-C13	1.538

angle	value (degrees)
C1-N2-C3	117.8
N2-C3-N4	123.0
N2-C3-N20	124.1
N4-C3-N20	112.9
C3-N4-N5	105.5
N4-N5-N6	106.7
N5-N6-C7	122.9
N5-N6-N20	114.2
C7-N6-N20	122.7
N6-C7-C8	111.4
C7-C8-C9	113.6
C8-C9-C10	115.7
C9-C10-C11	110.2
C9-C10-C19	112.8

**CNc1nnn(CCC[C@H]2CC[C@@H]3NCCC[C@H]3C2)n1**

bond	length (Å)
C1-N2	1.454
N2-C3	1.368
C3:N4	1.350
N4:N5	1.319
N5:N6	1.309
N6-C7	1.451
C7-C8	1.522
C8-C9	1.526
C9-C10	1.527
C10-C11	1.528
C11-C12	1.524
C12-C13	1.519
C13-N14	1.457
N14-C15	1.458
C15-C16	1.520
C16-C17	1.525
C17-C18	1.524
C18-C19	1.524
N6:N20	1.332
N20:C3	1.333
C19-C10	1.527
C18-C13	1.526

angle	value (degrees)
C1-N2-C3	117.4
N2-C3-N4	123.4
N2-C3-N20	123.7
N4-C3-N20	112.9
C3-N4-N5	105.4
N4-N5-N6	106.5
N5-N6-C7	122.8
N5-N6-N20	114.4
C7-N6-N20	122.7
N6-C7-C8	111.3
C7-C8-C9	113.5
C8-C9-C10	115.6
C9-C10-C11	110.0
C9-C10-C19	112.6